## Conformers of O=CC[C@@H](CF)Cc1ccc(Cl)cc1 (computed, gas phase, atoms numbered as in the SMILES, hydrogens last, from a machine-learned potential, ±0.4 kJ/mol)

conformer: shape | ΔE (kJ/mol)
1: O1-C2-C3-C4 4°; C2-C3-C4-C5 72°; C3-C4-C5-F6 64°; C3-C4-C7-C8 177°; C4-C7-C8-C9 101° | 0.0
2: O1-C2-C3-C4 -1°; C2-C3-C4-C5 -65°; C3-C4-C5-F6 -58°; C3-C4-C7-C8 53°; C4-C7-C8-C9 72° | 2.1
3: O1-C2-C3-C4 -2°; C2-C3-C4-C5 169°; C3-C4-C5-F6 -60°; C3-C4-C7-C8 -54°; C4-C7-C8-C9 94° | 3.7
4: O1-C2-C3-C4 2°; C2-C3-C4-C5 72°; C3-C4-C5-F6 -177°; C3-C4-C7-C8 65°; C4-C7-C8-C9 70° | 4.0
5: O1-C2-C3-C4 2°; C2-C3-C4-C5 71°; C3-C4-C5-F6 179°; C3-C4-C7-C8 -62°; C4-C7-C8-C9 94° | 4.0